## Enthalpies of homolysis of COc1cccc(C(C)(C)C)n1, computed (isolated molecules, 298.15 K, ±0.5 kcal/mol)

bond: radicals formed, enthalpy of homolysis (kcal/mol)
- C-H: COc1[c]ccc(C(C)(C)C)n1 + hydrogen atom ([H]), 114.9
- C-H: COc1cc[c]c(C(C)(C)C)n1 + hydrogen atom ([H]), 113.3
- C-H: COc1c[c]cc(C(C)(C)C)n1 + hydrogen atom ([H]), 112.0
- C-O: methoxy radical (C[O]) + CC(C)(C)c1ccc[c]n1, 103.9
- C-H: [CH2]C(C)(C)c1cccc(OC)n1 + hydrogen atom ([H]), 102.4
- C-H: [CH2]Oc1cccc(C(C)(C)C)n1 + hydrogen atom ([H]), 98.3
- C-C: COc1ccc[c]n1 + tert-butyl radical (C[C](C)C), 96.8
- C-C: COc1cccc([C](C)C)n1 + methyl radical ([CH3]), 75.7
- C-O: methyl radical ([CH3]) + CC(C)(C)c1cccc([O])n1, 73.0